## Tautomers (computed, isolated molecules, 298.15 K, from a machine-learned potential, ±0.5 kcal/mol)

tautomer A: tautomer B | ΔH (A to B) (kcal/mol) | ΔG (A to B) (kcal/mol)
- C=C(O)OC(CBr)CCO: CC(=O)OC(CBr)CCO | -28.1 | -27.9
- CC(=O)OC(CC#N)=C(O)O: CC(=O)OC(CC#N)C(=O)O | -22.9 | -22.6
- C=C(O)OC(CC#N)C(=O)O: CC(=O)OC(CC#N)C(=O)O | -27.1 | -27.6
- C=C(O)OC(CC#N)=C(O)O: CC(=O)OC(CC#N)C(=O)O | -48.9 | -49.2
- C=C(O)OC(CC#N)C1CC1: CC(=O)OC(CC#N)C1CC1 | -28.0 | -28.9
- C=C(O)OC(CC#N)CS(C)(=O)=O: CC(=O)OC(CC#N)CS(C)(=O)=O | -26.1 | -27.1
- C=C(O)OC(CC#N)S(C)(=O)=O: CC(=O)OC(CC#N)S(C)(=O)=O | -25.4 | -26.7
- C=C(O)OC(CC#N)c1ccco1: CC(=O)OC(CC#N)c1ccco1 | -27.3 | -28.0